Conformers of CC(=O)[C@@H]1CC[C@@H]2N[C@@](CCO)([N+](=O)[O-])CC[C@H]2C1 (computed, gas phase, atoms numbered as in the SMILES, hydrogens last, ±0.1 kcal/mol):

conformer,shape,ΔE (kcal/mol)
1,C1-C2-C4-C5 173°; N8-C9-C10-C11 -64°; C9-C10-C11-O12 65°; C10-C11-O12-H34 -47°; N8-C9-N13-O14 -29°; C2 on C4 axial; N8 on C7 equatorial; C17 on C18 equatorial; C6 on C7 equatorial; C10 on C9 equatorial; N13 on C9 axial; C19 on C18 equatorial; hydrogen bond O12-H···N8 2.06 Å,0.00
2,C1-C2-C4-C5 -51°; N8-C9-C10-C11 175°; C9-C10-C11-O12 -82°; C10-C11-O12-H34 82°; N8-C9-N13-O14 -28°; C2 on C4 axial; N8 on C7 equatorial; C17 on C18 equatorial; C6 on C7 equatorial; C10 on C9 equatorial; N13 on C9 axial; C19 on C18 equatorial; hydrogen bond O12-H···O15 2.11 Å,1.98
3,C1-C2-C4-C5 -49°; N8-C9-C10-C11 46°; C9-C10-C11-O12 53°; C10-C11-O12-H34 61°; N8-C9-N13-O14 -173°; C2 on C4 axial; N8 on C7 equatorial; C17 on C18 equatorial; C6 on C7 equatorial; C10 on C9 equatorial; N13 on C9 axial; C19 on C18 equatorial,2.72
4,C1-C2-C4-C5 -49°; N8-C9-C10-C11 175°; C9-C10-C11-O12 -178°; C10-C11-O12-H34 -66°; N8-C9-N13-O14 147°; C2 on C4 axial; N8 on C7 equatorial; C17 on C18 equatorial; C6 on C7 equatorial; C10 on C9 equatorial; N13 on C9 axial; C19 on C18 equatorial,3.28
5,C1-C2-C4-C5 -176°; N8-C9-C10-C11 177°; C9-C10-C11-O12 -81°; C10-C11-O12-H34 81°; N8-C9-N13-O14 -28°; hydrogen bond O12-H···O15 2.10 Å,8.04